# Computed effects of one substituent (isolated molecules, 298.15 K, ±0.02 eV)

## Bond dissociation enthalpy

| substituent | molecule | product | bond dissociation enthalpy (eV) |
| --- | --- | --- | --- |
| dimethylamino | CN(C)C1CNCCO1 | CN(C)C1CNC[CH]O1 + [H] | 4.183 |
| cyclopropyl | C1COC(C2CC2)CN1 | [CH]1CNCC(C2CC2)O1 + [H] | 4.209 |
| chloro | ClC1CNCCO1 | ClC1CNC[CH]O1 + [H] | 4.249 |
| carbamoyl | NC(=O)C1CNCCO1 | NC(=O)C1CNC[CH]O1 + [H] | 4.241 |
| hydroxy | OC1CNCCO1 | OC1CNC[CH]O1 + [H] | 4.214 |

| substituent | molecule | product | bond dissociation enthalpy (eV) |
| --- | --- | --- | --- |
| cyano | N#CCOC(=O)c1cccc(S)c1 | N#CCOC(=O)c1[c]c(S)ccc1 + [H] | 4.945 |
| cyclopropyl | O=C(OCC1CC1)c1cccc(S)c1 | O=C(OCC1CC1)c1[c]c(S)ccc1 + [H] | 4.936 |
| hydroxymethyl | O=C(OCCO)c1cccc(S)c1 | O=C(OCCO)c1[c]c(S)ccc1 + [H] | 4.928 |
| methoxycarbonyl | COC(=O)COC(=O)c1cccc(S)c1 | COC(=O)COC(=O)c1[c]c(S)ccc1 + [H] | 4.942 |
| carboxy | O=C(O)COC(=O)c1cccc(S)c1 | O=C(O)COC(=O)c1[c]c(S)ccc1 + [H] | 4.941 |

## Deprotonation enthalpy

| substituent | molecule | product | deprotonation enthalpy (eV) |
| --- | --- | --- | --- |
| isopropyl | CC(C)CNC(=O)NCC#N | CC(C)CNC(=O)[N-]CC#N | 14.945 |
| amino | N#CCNC(=O)NCN | N#CC[N-]C(=O)NCN | 14.859 |
| carboxy | N#CCNC(=O)NCC(=O)O | N#CC[N-]C(=O)NCC(=O)O | 14.195 |
| hydroxymethyl | N#CCNC(=O)NCCO | N#CC[N-]C(=O)NCCO | 14.622 |
| ethynyl | C#CCNC(=O)NCC#N | C#CCNC(=O)[N-]CC#N | 14.802 |